Enthalpies of isomers, computed (isolated molecules, 298.15 K):

**C14H24BrN3O3S2 (±0.3 kcal/mol)**

| isomer | relative enthalpy (kcal/mol) |
| --- | --- |
| O=C(N[C@@H]1CC[C@@H]2SCNCC[C@H]2N1)[C@@H]1C[C@H](O)CO[C@@]1(S)Br | 0.0 |
| O=C(N[C@@H]1CC[C@@H]2SCNCC[C@@H]2N1)[C@H]1C[C@@H](O)CO[C@]1(S)Br | 1.1 |
| O=C(N[C@@H]1CC[C@@H]2SCNCC[C@H]2N1)[C@@H]1C[C@H](O)CO[C@]1(S)Br | 3.6 |

**C10H16O2 (±0.2 kcal/mol)**

| isomer | relative enthalpy (kcal/mol) |
| --- | --- |
| CC(=O)[C@@H]1C=CCC[C@H]1CCO | 0.0 |
| CC(=O)[C@@H]1C=CCC[C@@H]1CCO | 2.9 |

**C11H21N3O2 (±0.7 kcal/mol)**

| isomer | relative enthalpy (kcal/mol) |
| --- | --- |
| O=C(O[C@@H]1CCNCN1)[C@@H]1CCCNCC1 | 0.0 |
| CC(=O)[C@@H]1CCCO[C@H]1N[C@H]1CCNCN1 | 5.3 |
| C[C@@H]1CC[C@@H](CN[C@@H]2CN2)CN[C@@H]1C(=O)O | 16.9 |
| CC(=O)N[C@@H]1CCC[C@H](N(C)C/C=N\O)C1 | 24.7 |
| NN[C@@]1(C(=O)NC2CCCCCCC2)CO1 | 35.6 |

**C5H11O3P (±0.19 kcal/mol)**

| isomer | relative enthalpy (kcal/mol) |
| --- | --- |
| C/C=C/P(=O)(OC)OC | 0.0 |
| C/C=C\P(=O)(OC)OC | 1.6 |